Calculated reaction enthalpies from bond strengths (gas phase, 298.15 K, bond dissociation enthalpies in kJ/mol, machine-learned potential, ±3 kJ/mol):

O=C(O)c1cccc2cc(CO)[nH]c12 + hydrogen fluoride (F) → O=C(O)c1cccc2cc(F)[nH]c12 + methanol (CO): ΔH 75.1 kJ/mol
  broken: C-C in O=C(O)c1cccc2cc(CO)[nH]c12 449.7, F-H in hydrogen fluoride (F) 570.3
  formed: C-F in O=C(O)c1cccc2cc(F)[nH]c12 543.3, C-H in methanol (CO) 401.6

O=C(O)c1cccc2cc(F)[nH]c12 + chloromethane (CCl) → fluoromethane (CF) + O=C(O)c1cccc2cc(Cl)[nH]c12: ΔH 7.0 kJ/mol
  broken: F-C in O=C(O)c1cccc2cc(F)[nH]c12 543.3, C-Cl in chloromethane (CCl) 349.7
  formed: F-C in fluoromethane (CF) 461.5, C-Cl in O=C(O)c1cccc2cc(Cl)[nH]c12 424.5

O=Cc1cc2cccc(C(=O)O)c2[nH]1 + methane (C) → CC(=O)c1cccc2cc(C=O)[nH]c12 + water (O): ΔH 41.2 kJ/mol
  broken: C-O in O=Cc1cc2cccc(C(=O)O)c2[nH]1 462.0, C-H in methane (C) 438.0
  formed: C-C in CC(=O)c1cccc2cc(C=O)[nH]c12 362.4, O-H in water (O) 496.4

O=Cc1cc2cccc(C=O)c2[nH]1 + methane (C) → Cc1cccc2cc(C=O)[nH]c12 + formaldehyde (C=O): ΔH 63.2 kJ/mol
  broken: C-C in O=Cc1cc2cccc(C=O)c2[nH]1 434.9, C-H in methane (C) 438.0
  formed: C-C in Cc1cccc2cc(C=O)[nH]c12 441.2, C-H in formaldehyde (C=O) 368.5

O=Cc1cc2cccc(CO)c2[nH]1 + chlorine (ClCl) → O=CCl + OCc1cccc2cc(Cl)[nH]c12: ΔH -77.1 kJ/mol
  broken: C-C in O=Cc1cc2cccc(CO)c2[nH]1 452.4, Cl-Cl in chlorine (ClCl) 242.0
  formed: C-Cl in O=CCl 347.1, C-Cl in OCc1cccc2cc(Cl)[nH]c12 424.4